**Enthalpies of isomers, computed (gas phase, 298.15 K)**

**C6H12N2O (±1.7 kJ/mol)**

{"isomer": "CN(C)CC(=O)/C=C\\N", "relative_enthalpy_kj_per_mol": 76}
{"isomer": "C#CC[C@@](N)(O)N(C)C", "relative_enthalpy_kj_per_mol": 198}
{"isomer": "CCC[C@@](N)(O)CC#N", "relative_enthalpy_kj_per_mol": 0}
{"isomer": "CC#C[C@@](N)(O)CCN", "relative_enthalpy_kj_per_mol": 156}
{"isomer": "C/C(=C\\C(N)=O)N(C)C", "relative_enthalpy_kj_per_mol": 24}
{"isomer": "CC(=O)N/C(C)=C\\CN", "relative_enthalpy_kj_per_mol": 5}
{"isomer": "C#C[C@@](N)(O)CN(C)C", "relative_enthalpy_kj_per_mol": 227}
{"isomer": "CC[C@@](N)(O)CCC#N", "relative_enthalpy_kj_per_mol": 3}

**C7H8N2O4 (±1 kJ/mol)**

{"isomer": "CC(=O)O/C=N\\OC(=O)CCC#N", "relative_enthalpy_kj_per_mol": 0}
{"isomer": "CC(=O)O/C=N/OC(=O)CCC#N", "relative_enthalpy_kj_per_mol": 10}

**C8H15BN4O4S (±1.2 kJ/mol)**

{"isomer": "C[C@@H](n1cncn1)[C@@]1(B(O)O)CCO[C@H](NO)S1", "relative_enthalpy_kj_per_mol": 2}
{"isomer": "C[C@@H](n1cncn1)[C@]1(B(O)O)CCO[C@H](NO)S1", "relative_enthalpy_kj_per_mol": 17}
{"isomer": "C[C@@H](n1cncn1)[C@@]1(B(O)O)CCO[C@@H](NO)S1", "relative_enthalpy_kj_per_mol": 0}

**C8H11NOS (±2 kJ/mol)**

{"isomer": "N#CCCOC(=S)CC1CC1", "relative_enthalpy_kj_per_mol": 198}
{"isomer": "N#CCCSC(=O)CC1CC1", "relative_enthalpy_kj_per_mol": 143}
{"isomer": "CO/C(C)=N/Cc1cccs1", "relative_enthalpy_kj_per_mol": 124}
{"isomer": "C/N=C(\\Cc1cccs1)OC", "relative_enthalpy_kj_per_mol": 134}
{"isomer": "C[S@@](=O)CCc1ccncc1", "relative_enthalpy_kj_per_mol": 131}
{"isomer": "NC(=O)CCCc1cccs1", "relative_enthalpy_kj_per_mol": 0}
{"isomer": "N#CCCC(=O)SCC1CC1", "relative_enthalpy_kj_per_mol": 142}
{"isomer": "NC[C@@H](C=O)Cc1cccs1", "relative_enthalpy_kj_per_mol": 101}

**C13H22N2OS (±1.1 kJ/mol)**

{"isomer": "CC(=O)[C@@H]1CN[C@@]2(S)[C@H](C1)NCC[C@H]1CC[C@@H]12", "relative_enthalpy_kj_per_mol": 23}
{"isomer": "CC(=O)[C@@H]1CN[C@@]2(S)[C@H](C1)NCC[C@@H]1CC[C@H]12", "relative_enthalpy_kj_per_mol": 0}
{"isomer": "CC(=O)[C@@H]1CN[C@@]2(S)[C@H](C1)NCC[C@@H]1CC[C@@H]12", "relative_enthalpy_kj_per_mol": 5}
{"isomer": "CC(=O)[C@@H]1CN[C@@]2(S)[C@@H]3CC[C@H]3CCN[C@@H]2C1", "relative_enthalpy_kj_per_mol": 2}

**C10H10N2O3 (±3 kJ/mol)**

{"isomer": "CO/N=C/C=C/c1ccc([N+](=O)[O-])cc1", "relative_enthalpy_kj_per_mol": 475}
{"isomer": "COc1ccc(/C=C/C=N/[N+](=O)[O-])cc1", "relative_enthalpy_kj_per_mol": 426}
{"isomer": "NC(=O)/C=C/C(=O)OCc1ccncc1", "relative_enthalpy_kj_per_mol": 0}
{"isomer": "Nc1ccc([C@@H](C=O)/C=C/[N+](=O)[O-])cc1", "relative_enthalpy_kj_per_mol": 332}